Computed conformers (gas phase, atoms numbered as in the SMILES, hydrogens last, ±0.004 eV)

C1N[C@@H]2COS[C@@H]2N1

{"conformer": "1", "shape": "differs in other angles", "energy_above_the_lowest_ev": 0.000}
{"conformer": "2", "shape": "differs in other angles", "energy_above_the_lowest_ev": 0.003}
{"conformer": "3", "shape": "differs in other angles", "energy_above_the_lowest_ev": 0.161}
{"conformer": "4", "shape": "differs in other angles", "energy_above_the_lowest_ev": 0.168}

C1N[C@@H]2SOC[C@H]2N1

{"conformer": "1", "shape": "differs in other angles", "energy_above_the_lowest_ev": 0.000}
{"conformer": "2", "shape": "differs in other angles", "energy_above_the_lowest_ev": 0.026}

C1N[C@@H]2CS[C@@H]2O1

{"conformer": "1", "shape": "differs in other angles", "energy_above_the_lowest_ev": 0.000}
{"conformer": "2", "shape": "differs in other angles", "energy_above_the_lowest_ev": 0.189}